## Geometry (computed, isolated molecules, Å, at the energy minimum)

### COC(=O)C/N=C(\C[Si](C)(C)C)OC, C9H19NO3Si

Rotational constants (GHz): 0.748, 0.441, 0.320

33
COC(=O)C/N=C(\C[Si](C)(C)C)OC C9H19NO3Si
O 1.57 -1.58 -1.31
N 1.07 -1.73 0.89
Si -0.53 0.75 -1.60
C 0.11 -1.65 1.97
H -2.92 1.23 -1.13
C 1.07 1.61 -1.23
C -1.11 1.04 4.14
C -1.97 1.74 -0.95
C 2.89 -1.97 -0.95
H 1.24 1.67 -0.15
H 2.88 -2.94 -0.46
C 0.69 -1.46 -0.29
H -2.02 2.72 -1.42
H 3.34 -1.24 -0.27
C -0.62 -0.99 -0.81
H 0.10 -0.12 -3.83
C -0.21 -0.24 2.42
H -1.65 0.05 -3.71
H -1.49 0.87 5.14
O -0.71 -0.25 3.66
H 1.91 1.08 -1.68
H -0.65 1.47 -3.97
H -1.37 -0.98 -0.02
H -0.26 1.71 4.17
H 1.05 2.62 -1.63
H -0.95 -1.68 -1.59
H -0.86 -2.11 1.72
H 0.49 -2.20 2.83
H 3.44 -2.02 -1.88
H -1.87 1.88 0.13
C -0.70 0.52 -3.45
O -0.07 0.75 1.76
H -1.88 1.46 3.50

### CO/C(C)=N/CB(O)O, C4H10BNO3

Rotational constants (GHz): 2.999, 0.836, 0.662

19
CO/C(C)=N/CB(O)O C4H10BNO3
H 0.08 1.64 2.20
H 1.09 -0.33 -1.62
H -1.03 1.65 -3.95
C 1.19 -1.91 0.65
H -1.42 0.71 2.25
O 0.32 -0.42 2.25
H 0.59 -2.60 0.06
O -1.20 2.01 -1.56
H -0.45 -1.16 -1.58
B -0.62 0.95 -2.19
H -1.10 1.85 -0.61
H 1.48 -2.39 1.58
C -0.40 0.75 2.62
N -0.11 0.12 0.08
H 2.08 -1.67 0.07
O -0.60 0.89 -3.55
C 0.04 -0.20 -1.34
C 0.42 -0.66 0.93
H -0.38 0.78 3.70

### CO/C(C)=N/CC(C)(C)C, C8H17NO

Rotational constants (GHz): 2.220, 0.710, 0.616

27
CO/C(C)=N/CC(C)(C)C C8H17NO
H -0.64 1.51 -0.36
H 2.25 -0.27 2.35
H -2.37 0.80 1.93
H 1.91 -0.93 3.97
C -0.01 -0.15 -1.56
C 1.52 -0.76 2.98
H -1.66 0.08 -0.21
O 0.37 0.07 3.16
C -0.62 0.41 -0.28
H 0.39 -2.10 -2.43
C -0.28 0.41 2.02
N 0.13 0.00 0.89
C -0.03 -1.68 -1.51
H 2.03 0.03 -0.88
H -1.56 1.45 3.37
H -1.05 -2.05 -1.40
H -1.89 -0.02 -2.65
H 1.86 -0.05 -2.64
H 1.45 1.44 -1.78
H -0.46 -0.05 -3.68
H 0.56 -2.04 -0.66
H -0.87 1.42 -2.79
H 1.24 -1.70 2.51
C -1.46 1.28 2.31
H -1.36 2.23 1.79
C -0.86 0.33 -2.74
C 1.42 0.35 -1.72

### CO/C(C)=N/CC(F)(F)F, C5H8F3NO

Rotational constants (GHz): 2.418, 0.692, 0.601

18
CO/C(C)=N/CC(F)(F)F C5H8F3NO
O -1.39 1.04 -1.26
H 0.26 2.27 -1.47
F 2.96 0.03 0.76
C -1.53 -1.27 -0.79
C 2.01 -0.47 1.56
H -0.86 -2.00 -1.24
H -0.76 2.62 -0.07
H 0.10 -1.34 1.52
C -0.76 2.31 -1.12
H -1.35 2.99 -1.72
N 0.23 0.23 0.11
H -1.87 -1.66 0.16
F 1.73 0.46 2.48
C -0.81 0.03 -0.59
F 2.55 -1.52 2.20
H -2.39 -1.13 -1.44
C 0.79 -0.90 0.79
H 1.12 -1.69 0.11

### CO/C(C)=N/CC(N)=O, C5H10N2O2

Rotational constants (GHz): 3.073, 0.882, 0.694

19
CO/C(C)=N/CC(N)=O C5H10N2O2
H 0.81 -0.84 1.97
H -1.33 1.84 -1.49
C 0.13 0.32 -1.12
C -0.97 0.91 -1.94
O -2.15 -0.33 2.92
H -1.56 1.11 0.79
H -1.82 0.22 -1.98
H -2.00 -0.51 0.29
C -1.21 0.08 0.77
H 2.15 -1.33 -0.76
N 0.06 -0.06 0.09
H 3.20 -0.35 -1.82
H 2.64 0.29 -0.25
C -1.16 -0.38 2.22
H -0.62 1.12 -2.95
O 1.27 0.23 -1.81
H 0.15 -1.15 3.57
C 2.38 -0.33 -1.11
N 0.04 -0.84 2.62

### CO/C(C)=N\CCF, C5H10FNO

Rotational constants (GHz): 4.871, 0.862, 0.746

18
CO/C(C)=N\CCF C5H10FNO
H -1.23 -1.02 -1.28
C -0.86 2.38 0.66
O -0.60 1.15 -0.01
H -1.37 2.21 1.61
F -0.23 -2.65 -3.07
H 1.36 1.40 1.95
H -0.05 -3.21 -1.15
C 0.19 0.22 0.59
H -0.06 0.65 2.68
H 1.34 -0.35 2.25
H 0.06 2.94 0.83
C 0.74 0.50 1.95
H -1.50 2.94 -0.00
C 0.30 -2.43 -1.81
N 0.44 -0.88 0.00
C -0.14 -1.07 -1.32
H 0.20 -0.30 -2.01
H 1.39 -2.48 -1.88